Acidities (computed, gas phase, 298.15 K, from a machine-learned potential, ±2 kJ/mol)

CCCOC(=O)NC

ion formed	atom	deprotonation enthalpy (kJ/mol)
CCCOC(=O)[N-]C	N	1510.8

CCCOC(=O)NCC

ion formed	atom	deprotonation enthalpy (kJ/mol)
CCCOC(=O)[N-]CC	N	1509.4

CCCOC(=O)NCC(C)(C)C

ion formed	atom	deprotonation enthalpy (kJ/mol)
CCCOC(=O)[N-]CC(C)(C)C	N	1500.0

CCCOC(=O)NCC(C)=O

ion formed	atom	deprotonation enthalpy (kJ/mol)
CCCOC(=O)[N-]CC(C)=O	N	1472.5
CCCOC(=O)N[CH-]C(C)=O	C	1483.0
[CH2-]C(=O)CNC(=O)OCCC	C	1491.3

CCCOC(=O)NCC(F)(F)F

ion formed	atom	deprotonation enthalpy (kJ/mol)
CCCOC(=O)[N-]CC(F)(F)F	N	1461.9

CCCOC(=O)NCC(N)=O

ion formed	atom	deprotonation enthalpy (kJ/mol)
CCCOC(=O)[N-]CC(N)=O	N	1459.9
CCCOC(=O)NCC([NH-])=O	N	1463.5
CCCOC(=O)N[CH-]C(N)=O	C	1527.8

CCCOC(=O)NCC1CC1

ion formed	atom	deprotonation enthalpy (kJ/mol)
CCCOC(=O)[N-]CC1CC1	N	1505.8

CCCOC(=O)NCCc1ccccc1

ion formed	atom	deprotonation enthalpy (kJ/mol)
CCCOC(=O)[N-]CCc1ccccc1	N	1497.4

CCCOC(=O)NCN

ion formed	atom	deprotonation enthalpy (kJ/mol)
CCCOC(=O)[N-]CN	N	1495.1
CCCOC(=O)NC[NH-]	N	1604.8

CCCOC(=O)NCN(C)C

ion formed	atom	deprotonation enthalpy (kJ/mol)
CCCOC(=O)[N-]CN(C)C	N	1498.3

CCCOC(=O)NCNC(C)=O

ion formed	atom	deprotonation enthalpy (kJ/mol)
CCCOC(=O)NC[N-]C(C)=O	N	1471.0
CCCOC(=O)[N-]CNC(C)=O	N	1473.1
[CH2-]C(=O)NCNC(=O)OCCC	C	1540.0